Proton affinities (computed, isolated molecules, 298.15 K, ±2 kJ/mol):

FC(F)(F)OC1C=CCOO1

ion formed: atom; proton affinity (kJ/mol)
FC(F)(F)OC1C=CCO[OH+]1: O; 733.1
FC(F)(F)OC1C=CC[OH+]O1: O; 730.0

FC(F)(F)c1ccc(C2C=CCOO2)cc1

FC(F)(F)c1ccc(C2C=CCO[OH+]2)cc1: O; 774.0
FC(F)(F)c1ccc(C2C=CC[OH+]O2)cc1: O; 764.1

FCC1C=CCOO1

FCC1C=CC[OH+]O1: O; 778.3
FCC1C=CCO[OH+]1: O; 767.0

N#CC1C=CCOO1

[NH+]#CC1C=CCOO1: N; 787.0
N#CC1C=CC[OH+]O1: O; 708.9
N#CC1C=CCO[OH+]1: O; 699.8